# Vibrations of C[C@H]1[C@H](C=O)[C@@]1(O[C@@H](Br)C[Si](C)(C)CNC(=O)O)OC(F)(F)F, C12H19BrF3NO5Si (calculated, isolated molecules, harmonic)

Frequencies (harmonic, cm-1): 13, 22, 25, 33, 44, 48, 55, 58, 66, 79, 84, 96, 114, 121, 143, 152, 156, 170, 173, 184, 198, 217, 222, 230, 248, 257, 290, 325, 340, 350, 369, 420, 429, 458, 486, 502, 514, 527, 530, 582, 601, 607, 621, 639, 655, 681, 688, 709, 710, 720, 764, 781, 786, 808, 839, 850, 872, 883, 900, 962, 967, 992, 1019, 1049, 1063, 1080, 1118, 1122, 1131, 1143, 1178, 1181, 1198, 1200, 1227, 1231, 1262, 1268, 1278, 1287, 1290, 1293, 1298, 1301, 1334, 1357, 1392, 1422, 1430, 1445, 1450, 1453, 1462, 1468, 1473, 1482, 1499, 1517, 1577, 1770, 1804, 2961, 3028, 3036, 3040, 3042, 3050, 3094, 3102, 3105, 3116, 3120, 3122, 3126, 3133, 3137, 3176, 3203, 3664, 3821
Zero-point energy: 197.3 kcal/mol
Entropy at 298.15 K (vibrations below 60 cm^-1 counted as 60): 766.4 J/(mol K)
Rotational constants (GHz): 0.252, 0.114, 0.100